# Reaction thermochemistry (computed, gas phase, 298.15 K, from a machine-learned potential, ±0.7 kcal/mol)

| reaction | type | reaction enthalpy (kcal/mol) | ΔG (kcal/mol) |
| --- | --- | --- | --- |
| CN(C)C(C)(O)CC1CN1 + ClCl → CN(C)C(O)(CCl)CC1CN1 + Cl | chlorination of a saturated carbon | -24.9 | -24.5 |